**Vibrations (computed, gas phase, harmonic)**

C#CC/C=C/CC(=O)O, C7H8O2

Frequencies (harmonic, cm-1): 26, 51, 77, 128, 186, 264, 306, 324, 348, 487, 520, 628, 646, 655, 656, 672, 758, 872, 902, 946, 972, 998, 1059, 1119, 1156, 1215, 1242, 1293, 1322, 1338, 1370, 1418, 1459, 1474, 1735, 1823, 2181, 3034, 3039, 3065, 3099, 3147, 3183, 3464, 3773
Zero-point energy: 83.5 kcal/mol
Entropy at 298.15 K (vibrations below 60 cm^-1 counted as 60): 410.3 J/(mol K)
Rotational constants (GHz): 3.781, 0.697, 0.618

C#CC/C=C\CC(=O)O, C7H8O2

Frequencies (harmonic, cm-1): 23, 36, 40, 117, 202, 253, 323, 392, 434, 518, 552, 587, 626, 644, 653, 716, 776, 907, 911, 943, 968, 993, 1001, 1082, 1162, 1225, 1255, 1282, 1306, 1328, 1388, 1430, 1469, 1502, 1709, 1815, 2177, 3047, 3089, 3108, 3148, 3166, 3188, 3467, 3768
Zero-point energy: 84.0 kcal/mol
Entropy at 298.15 K (vibrations below 60 cm^-1 counted as 60): 408.3 J/(mol K)
Rotational constants (GHz): 4.183, 0.743, 0.684

N[C@@H]1CSC[C@@H](Oc2ccn(C#Cc3nnno3)n2)C1, C11H12N6O2S

Frequencies (harmonic, cm-1): 19, 26, 27, 47, 62, 74, 115, 121, 150, 193, 205, 248, 277, 315, 318, 328, 333, 351, 414, 422, 434, 445, 485, 526, 565, 583, 651, 678, 703, 704, 718, 745, 767, 770, 780, 814, 834, 854, 864, 879, 898, 954, 968, 975, 992, 1032, 1037, 1047, 1069, 1076, 1082, 1089, 1109, 1154, 1220, 1248, 1252, 1264, 1270, 1285, 1299, 1338, 1348, 1374, 1379, 1408, 1419, 1433, 1440, 1457, 1464, 1468, 1488, 1521, 1596, 1629, 1657, 2334, 3009, 3036, 3041, 3046, 3060, 3086, 3101, 3130, 3273, 3294, 3493, 3578
Zero-point energy: 150.2 kcal/mol
Entropy at 298.15 K (vibrations below 60 cm^-1 counted as 60): 576.4 J/(mol K)
Rotational constants (GHz): 0.842, 0.101, 0.096

N[C@@H]1CSC[C@H](Oc2ccn(C#Cc3nnno3)n2)C1, C11H12N6O2S

Frequencies (harmonic, cm-1): 20, 26, 30, 48, 63, 83, 117, 125, 151, 193, 196, 266, 283, 308, 322, 334, 348, 380, 396, 434, 449, 483, 493, 559, 583, 584, 670, 677, 702, 704, 720, 735, 744, 769, 782, 800, 824, 853, 877, 879, 890, 934, 962, 974, 977, 1017, 1037, 1046, 1065, 1069, 1081, 1088, 1117, 1155, 1203, 1238, 1252, 1269, 1272, 1295, 1317, 1338, 1351, 1378, 1385, 1398, 1418, 1432, 1440, 1457, 1459, 1462, 1478, 1520, 1595, 1628, 1664, 2333, 3022, 3031, 3043, 3044, 3059, 3098, 3107, 3132, 3273, 3293, 3493, 3581
Zero-point energy: 150.4 kcal/mol
Entropy at 298.15 K (vibrations below 60 cm^-1 counted as 60): 572.5 J/(mol K)
Rotational constants (GHz): 0.851, 0.105, 0.099